Enthalpies of isomers (calculated, gas phase, 298.15 K):

C11H13N3O4S (±3 kJ/mol)

isomer	ΔH relative to the lowest isomer listed (kJ/mol)
COC(=O)NCOC(=O)c1cnnc2c1CCSC2	0
C#CS[C@@H]1CO[C@@]2(C(=O)NC(N)=O)C[C@@]2(C(N)=O)C1	69

C9H16 (±0.8 kJ/mol)

isomer	ΔH relative to the lowest isomer listed (kJ/mol)
C=C[C@@H]1CCC[C@H](C)C1	0
C=C[C@@H]1CCC[C@@H](C)C1	8

C9H16ClNO (±0.9 kJ/mol)

isomer	ΔH relative to the lowest isomer listed (kJ/mol)
C=C[C@@]1(Cl)CCCN[C@H]1OCC	0
C=C[C@@]1(Cl)CCCN[C@@H]1OCC	2

C12H15NO2 (±1 kJ/mol)

isomer	ΔH relative to the lowest isomer listed (kJ/mol)
Cc1ccc(CN(C)/C=C/C(=O)O)cc1	0
Cc1ccc(CN(C)/C=C\C(=O)O)cc1	23

C13H16F3N3O2 (±1.3 kJ/mol)

isomer	ΔH relative to the lowest isomer listed (kJ/mol)
CO[C@@H](Cc1ccc([C@H](N)C#CO)cc1C(F)(F)F)NN	0
CO[C@@H](Cc1ccc([C@@H](N)C#CO)cc1C(F)(F)F)NN	5

C17H17N3O3 (±1.4 kJ/mol)

isomer	ΔH relative to the lowest isomer listed (kJ/mol)
C#C[C@@H]1CC[C@H](NC(=O)c2cc(C#CC(=O)OC)cnc2N)C1	0
C#C[C@@H]1CC[C@@H](NC(=O)c2cc(C#CC(=O)OC)cnc2N)C1	14